**Calculated electron affinities of radicals (isolated molecules, 298.15 K, ±0.6 kcal/mol)**

radical                     anion                        electron affinity (kcal/mol)
N#CCC=Cc1cccc(C[NH])c1      N#CCC=Cc1cccc(C[NH-])c1      28.5
N#Cc1cccc(C=CCC[NH])c1      N#Cc1cccc(C=CCC[NH-])c1      31.5
N#Cc1cccc(C=CC[NH])c1       N#Cc1cccc(C=CC[NH-])c1       34.7
N#C[CH]C=Cc1cccc(N)c1       N#C[CH-]C=Cc1cccc(N)c1       44.8
N#CCC=Cc1cccc([NH])c1       N#CCC=Cc1cccc([NH-])c1       45.2
N#C[CH]C=Cc1cccc(CN)c1      N#C[CH-]C=Cc1cccc(CN)c1      48.1
N#C[CH]C=Cc1cccc(S)c1       N#C[CH-]C=Cc1cccc(S)c1       49.6
N#Cc1cccc(C=C[CH]C(N)=O)c1  N#Cc1cccc(C=C[CH-]C(N)=O)c1  51.8
N#CCC=Cc1cccc([S])c1        N#CCC=Cc1cccc([S-])c1        59.9
N#Cc1cccc(C=CCC([NH])=O)c1  N#Cc1cccc(C=CCC([NH-])=O)c1  75.7